Computed bond dissociation enthalpies of CCOC1CCc2cnc(OC3CCCCC3)cc21 (gas phase, 298.15 K, some bonds left out, ±0.03 eV)

{"bond": "C-O", "radicals_formed": "CC[O] + [CH]1CCc2cnc(OC3CCCCC3)cc21", "bond_dissociation_enthalpy_ev": 3.239}
{"bond": "C-O", "radicals_formed": "CCOC1CCc2cnc([O])cc21 + [CH]1CCCCC1", "bond_dissociation_enthalpy_ev": 3.268}
{"bond": "C-H", "radicals_formed": "CCO[C]1CCc2cnc(OC3CCCCC3)cc21 + [H]", "bond_dissociation_enthalpy_ev": 3.651}
{"bond": "C-O", "radicals_formed": "[CH2]C + [O]C1CCc2cnc(OC3CCCCC3)cc21", "bond_dissociation_enthalpy_ev": 3.769}
{"bond": "C-C", "radicals_formed": "[CH3] + [CH2]OC1CCc2cnc(OC3CCCCC3)cc21", "bond_dissociation_enthalpy_ev": 3.809}
{"bond": "C-H", "radicals_formed": "CCOC1C[CH]c2cnc(OC3CCCCC3)cc21 + [H]", "bond_dissociation_enthalpy_ev": 3.835}
{"bond": "C-H", "radicals_formed": "C[CH]OC1CCc2cnc(OC3CCCCC3)cc21 + [H]", "bond_dissociation_enthalpy_ev": 4.127}
{"bond": "C-H", "radicals_formed": "CCOC1CCc2cnc(O[C]3CCCCC3)cc21 + [H]", "bond_dissociation_enthalpy_ev": 4.279}
{"bond": "C-H", "radicals_formed": "CCOC1CCc2cnc(OC3C[CH]CCC3)cc21 + [H]", "bond_dissociation_enthalpy_ev": 4.291}
{"bond": "C-H", "radicals_formed": "CCOC1[CH]Cc2cnc(OC3CCCCC3)cc21 + [H]", "bond_dissociation_enthalpy_ev": 4.297}
{"bond": "C-H", "radicals_formed": "CCOC1CCc2cnc(OC3CC[CH]CC3)cc21 + [H]", "bond_dissociation_enthalpy_ev": 4.300}
{"bond": "C-H", "radicals_formed": "CCOC1CCc2cnc(OC3[CH]CCCC3)cc21 + [H]", "bond_dissociation_enthalpy_ev": 4.354}
{"bond": "C-O", "radicals_formed": "CCOC1CCc2cn[c]cc21 + [O]C1CCCCC1", "bond_dissociation_enthalpy_ev": 4.531}
{"bond": "C-H", "radicals_formed": "CCOC1CCc2[c]nc(OC3CCCCC3)cc21 + [H]", "bond_dissociation_enthalpy_ev": 4.663}
{"bond": "C-H", "radicals_formed": "CCOC1CCc2cnc(OC3CCCCC3)[c]c21 + [H]", "bond_dissociation_enthalpy_ev": 4.935}